Computed hydrogenation of the C#C bond to C=C with [H][H] by substituent (gas phase, 298.15 K, ±0.8 kcal/mol)

substituent: molecule, product, reaction enthalpy (kcal/mol)
- benzyl: FC(F)(F)CC#CCCc1ccccc1, FC(F)(F)CC=CCCc1ccccc1, -40.6
- carboxy: O=C(O)CC#CCC(F)(F)F, O=C(O)CC=CCC(F)(F)F, -43.0
- fluoro: FCC#CCC(F)(F)F, FCC=CCC(F)(F)F, -43.7
- phenyl: FC(F)(F)CC#CCc1ccccc1, FC(F)(F)CC=CCc1ccccc1, -42.2
- chloro: FC(F)(F)CC#CCCl, FC(F)(F)CC=CCCl, -44.0
- cyano: N#CCC#CCC(F)(F)F, N#CCC=CCC(F)(F)F, -44.5
- dimethylamino: CN(C)CC#CCC(F)(F)F, CN(C)CC=CCC(F)(F)F, -41.7
- acetoxy: CC(=O)OCC#CCC(F)(F)F, CC(=O)OCC=CCC(F)(F)F, -43.5
- H: CC#CCC(F)(F)F, CC=CCC(F)(F)F, -40.5
- acetyl: CC(=O)CC#CCC(F)(F)F, CC(=O)CC=CCC(F)(F)F, -41.4
- acetamido: CC(=O)NCC#CCC(F)(F)F, CC(=O)NCC=CCC(F)(F)F, -42.9
- aminomethyl: NCCC#CCC(F)(F)F, NCCC=CCC(F)(F)F, -40.6
- formyl: O=CCC#CCC(F)(F)F, O=CCC=CCC(F)(F)F, -42.0
- methylthio: CSCC#CCC(F)(F)F, CSCC=CCC(F)(F)F, -42.9
- tert-butyl: CC(C)(C)CC#CCC(F)(F)F, CC(C)(C)CC=CCC(F)(F)F, -39.6
- methoxy: COCC#CCC(F)(F)F, COCC=CCC(F)(F)F, -42.5
- carbamoyl: NC(=O)CC#CCC(F)(F)F, NC(=O)CC=CCC(F)(F)F, -40.7
- vinyl: C=CCC#CCC(F)(F)F, C=CCC=CCC(F)(F)F, -40.7
- hydroxymethyl: OCCC#CCC(F)(F)F, OCCC=CCC(F)(F)F, -40.7
- trifluoromethyl: FC(F)(F)CC#CCC(F)(F)F, FC(F)(F)CC=CCC(F)(F)F, -43.0
- methyl: CCC#CCC(F)(F)F, CCC=CCC(F)(F)F, -40.7
- hydroxy: OCC#CCC(F)(F)F, OCC=CCC(F)(F)F, -42.8
- methylsulfonyl: CS(=O)(=O)CC#CCC(F)(F)F, CS(=O)(=O)CC=CCC(F)(F)F, -43.4
- mercapto: FC(F)(F)CC#CCS, FC(F)(F)CC=CCS, -43.2
- bromo: FC(F)(F)CC#CCBr, FC(F)(F)CC=CCBr, -43.8
- methoxycarbonyl: COC(=O)CC#CCC(F)(F)F, COC(=O)CC=CCC(F)(F)F, -42.9
- cyclopropyl: FC(F)(F)CC#CCC1CC1, FC(F)(F)CC=CCC1CC1, -40.6
- isopropyl: CC(C)CC#CCC(F)(F)F, CC(C)CC=CCC(F)(F)F, -40.4
- nitro: O=[N+]([O-])CC#CCC(F)(F)F, O=[N+]([O-])CC=CCC(F)(F)F, -44.6
- ethyl: CCCC#CCC(F)(F)F, CCCC=CCC(F)(F)F, -40.4
- amino: NCC#CCC(F)(F)F, NCC=CCC(F)(F)F, -41.6